Vibrations (calculated, isolated molecules, harmonic)

COc1ccc(CCOS(C)(=O)=O)cc1, C10H14O4S:

Frequencies (harmonic, cm-1): 26, 36, 48, 88, 108, 124, 163, 210, 238, 240, 262, 309, 331, 332, 359, 405, 424, 454, 471, 525, 530, 541, 575, 646, 718, 737, 750, 818, 828, 831, 843, 921, 954, 977, 979, 985, 993, 1030, 1034, 1081, 1090, 1132, 1183, 1197, 1208, 1214, 1227, 1241, 1283, 1291, 1337, 1350, 1366, 1380, 1405, 1423, 1455, 1458, 1465, 1480, 1483, 1507, 1517, 1521, 1557, 1629, 1666, 3022, 3049, 3066, 3071, 3092, 3102, 3131, 3160, 3167, 3169, 3181, 3182, 3206, 3220
Zero-point energy: 6.373 eV
Entropy at 298.15 K (vibrations below 60 cm^-1 counted as 60): 511.1 J/(mol K)
Rotational constants (GHz): 0.965, 0.311, 0.273

C1CCCC(C[C@@H]2CCCCc3c(nnc4c3CCS4)C2)CC1, C20H30N2S:

Frequencies (harmonic, cm-1): 21, 35, 43, 80, 80, 90, 135, 140, 145, 158, 166, 168, 248, 251, 264, 268, 284, 289, 313, 337, 361, 374, 391, 410, 420, 436, 464, 477, 497, 512, 521, 548, 573, 605, 622, 671, 704, 726, 743, 751, 761, 799, 820, 835, 844, 852, 864, 878, 882, 895, 904, 940, 970, 978, 981, 994, 1007, 1012, 1025, 1032, 1043, 1049, 1064, 1083, 1099, 1108, 1111, 1120, 1126, 1150, 1152, 1161, 1165, 1169, 1208, 1212, 1218, 1223, 1234, 1242, 1251, 1266, 1273, 1292, 1304, 1306, 1309, 1316, 1320, 1330, 1333, 1348, 1356, 1360, 1366, 1367, 1373, 1381, 1388, 1391, 1395, 1396, 1404, 1405, 1410, 1414, 1423, 1474, 1476, 1483, 1485, 1490, 1491, 1492, 1495, 1495, 1497, 1505, 1509, 1514, 1515, 1575, 1632, 2994, 2996, 3003, 3004, 3013, 3018, 3022, 3024, 3024, 3026, 3031, 3032, 3033, 3037, 3046, 3055, 3056, 3059, 3060, 3064, 3065, 3066, 3073, 3075, 3080, 3086, 3098, 3100, 3109, 3139
Zero-point energy: 12.871 eV
Entropy at 298.15 K (vibrations below 60 cm^-1 counted as 60): 623.0 J/(mol K)
Rotational constants (GHz): 0.622, 0.092, 0.087

CCCC(=O)/C=C\C1CCC1, C10H16O:

Frequencies (harmonic, cm-1): 20, 42, 53, 109, 129, 164, 180, 225, 272, 302, 337, 389, 397, 532, 592, 609, 687, 740, 764, 798, 812, 891, 895, 915, 920, 938, 960, 989, 1004, 1044, 1068, 1070, 1099, 1114, 1148, 1160, 1203, 1235, 1247, 1248, 1256, 1266, 1276, 1280, 1306, 1349, 1377, 1395, 1416, 1456, 1459, 1484, 1489, 1491, 1506, 1517, 1518, 1663, 1742, 3017, 3037, 3048, 3049, 3058, 3061, 3070, 3092, 3097, 3112, 3115, 3126, 3128, 3129, 3140, 3166
Zero-point energy: 6.509 eV
Entropy at 298.15 K (vibrations below 60 cm^-1 counted as 60): 455.7 J/(mol K)
Rotational constants (GHz): 2.635, 0.469, 0.441

CS/C(=N\O)c1c(S(N)(=O)=O)ccc(Cl)c1C, C9H11ClN2O3S2:

Frequencies (harmonic, cm-1): 50, 61, 68, 84, 98, 102, 121, 146, 150, 180, 195, 199, 234, 252, 276, 288, 296, 318, 333, 357, 389, 402, 423, 485, 508, 525, 558, 579, 590, 597, 636, 649, 670, 741, 757, 779, 849, 876, 919, 958, 981, 985, 991, 1022, 1054, 1060, 1114, 1157, 1177, 1218, 1240, 1253, 1297, 1355, 1374, 1395, 1425, 1447, 1471, 1476, 1485, 1491, 1503, 1573, 1609, 1620, 1638, 3047, 3055, 3110, 3149, 3161, 3164, 3211, 3224, 3489, 3622, 3838
Zero-point energy: 5.466 eV
Entropy at 298.15 K (vibrations below 60 cm^-1 counted as 60): 574.5 J/(mol K)
Rotational constants (GHz): 0.463, 0.308, 0.228

C#C[C@@H]1[C@@H](/C=N/O)C[C@@H]2NC[C@H]3CCN[C@@]321, C12H17N3O:

Frequencies (harmonic, cm-1): 35, 70, 112, 120, 138, 191, 203, 206, 224, 258, 305, 354, 391, 396, 404, 446, 467, 502, 527, 551, 593, 601, 631, 642, 649, 660, 680, 803, 823, 856, 890, 896, 909, 918, 931, 943, 953, 975, 995, 1003, 1008, 1040, 1059, 1068, 1093, 1116, 1146, 1158, 1175, 1185, 1208, 1221, 1240, 1248, 1252, 1268, 1287, 1300, 1302, 1324, 1335, 1349, 1361, 1378, 1402, 1408, 1436, 1442, 1504, 1505, 1508, 1517, 1531, 1556, 1700, 2165, 2954, 2986, 3055, 3059, 3060, 3062, 3067, 3092, 3105, 3113, 3122, 3122, 3130, 3460, 3474, 3507, 3845
Zero-point energy: 7.703 eV
Entropy at 298.15 K (vibrations below 60 cm^-1 counted as 60): 487.8 J/(mol K)
Rotational constants (GHz): 0.802, 0.440, 0.345

C#C[C@@H]1[C@@H](/C=N\O)C[C@H]2NC[C@@H]3CCN[C@@]312, C12H17N3O:

Frequencies (harmonic, cm-1): 30, 66, 97, 115, 141, 172, 193, 208, 256, 283, 303, 354, 400, 417, 457, 464, 484, 502, 558, 565, 594, 602, 640, 647, 653, 701, 732, 780, 810, 862, 865, 880, 890, 903, 918, 936, 953, 975, 978, 1001, 1029, 1036, 1048, 1071, 1107, 1118, 1150, 1166, 1177, 1193, 1217, 1218, 1244, 1248, 1260, 1274, 1282, 1290, 1304, 1317, 1329, 1336, 1348, 1368, 1376, 1390, 1414, 1433, 1489, 1502, 1508, 1511, 1520, 1533, 1702, 2165, 2924, 2978, 3015, 3063, 3072, 3073, 3082, 3098, 3110, 3122, 3129, 3135, 3190, 3461, 3491, 3515, 3847
Zero-point energy: 7.710 eV
Entropy at 298.15 K (vibrations below 60 cm^-1 counted as 60): 486.6 J/(mol K)
Rotational constants (GHz): 0.848, 0.396, 0.389